**Reaction enthalpies from bond strengths (computed, gas phase, 298.15 K, bond dissociation enthalpies in kJ/mol, machine-learned potential, ±2 kJ/mol)**

NC(CS)CC(=O)O + bromine, BrBr -> NC(Br)CC(=O)O + SCBr: ΔH -25.9 kJ/mol
  broken: C-C in NC(CS)CC(=O)O 325.1, Br-Br in bromine, BrBr 192.5
  formed: C-Br in NC(Br)CC(=O)O 282.8, C-Br in SCBr 260.7

NCN=CCBr + hydrogen, [H][H] -> bromomethane, CBr + C=NCN: ΔH -18.1 kJ/mol
  broken: C-C in NCN=CCBr 372.6, H-H in hydrogen, [H][H] 435.4
  formed: C-H in bromomethane, CBr 420.9, C-H in C=NCN 405.2

CS(=O)c1ccc(N)o1 + hydrogen chloride, Cl -> Nc1ccc(S(=O)CCl)o1 + hydrogen, [H][H]: ΔH 86.9 kJ/mol
  broken: C-H in CS(=O)c1ccc(N)o1 427.6, Cl-H in hydrogen chloride, Cl 431.1
  formed: C-Cl in Nc1ccc(S(=O)CCl)o1 336.4, H-H in hydrogen, [H][H] 435.4

O=CCNC(=O)NCO + chloromethane, CCl -> CNC(=O)NCC=O + OCCl: ΔH 20.9 kJ/mol
  broken: N-C in O=CCNC(=O)NCO 396.3, C-Cl in chloromethane, CCl 349.7
  formed: N-C in CNC(=O)NCC=O 377.0, C-Cl in OCCl 348.1